Computed enthalpies of isomers of C10H10BrNO2 (gas phase, 298.15 K, machine-learned potential, ±1 kJ/mol)

{"isomer": "Cc1ccc(CC(=O)O/N=C/Br)cc1", "delta_h_relative_to_the_lowest_isomer_listed_kj_per_mol": 11.1}
{"isomer": "Cc1ccc(CC(=O)O/N=C\\Br)cc1", "delta_h_relative_to_the_lowest_isomer_listed_kj_per_mol": 0.0}